Reaction enthalpies from bond strengths (calculated, isolated molecules, 298.15 K, bond dissociation enthalpies in kcal/mol, from a machine-learned potential, ±0.5 kcal/mol):

COP(=O)(OC)OCP(C)C + Cl (hydrogen chloride) -> CP(C)CCl + COP(=O)(O)OC
Broken: C-O in COP(=O)(OC)OCP(C)C 85.6, Cl-H in Cl (hydrogen chloride) 103.0
Formed: C-Cl in CP(C)CCl 79.6, O-H in COP(=O)(O)OC 113.7
ΔH = 188.6 - 193.3 = -4.7 kcal/mol